# Calculated conformers (gas phase, atoms numbered as in the SMILES, hydrogens last, machine-learned potential, ±0.4 kJ/mol)

## CC#CCOCOCOC(F)(F)F

conformer: shape | ΔE (kJ/mol)
1: C3-C4-O5-C6 -66°; C4-O5-C6-O7 -69°; O5-C6-O7-C8 -69°; C6-O7-C8-O9 -72°; O7-C8-O9-C10 -88° | 0.00
2: C3-C4-O5-C6 65°; C4-O5-C6-O7 67°; O5-C6-O7-C8 62°; C6-O7-C8-O9 -88°; O7-C8-O9-C10 -87° | 2.87
3: C3-C4-O5-C6 65°; C4-O5-C6-O7 69°; O5-C6-O7-C8 66°; C6-O7-C8-O9 76°; O7-C8-O9-C10 -134° | 3.03
4: C3-C4-O5-C6 -93°; C4-O5-C6-O7 63°; O5-C6-O7-C8 64°; C6-O7-C8-O9 73°; O7-C8-O9-C10 83° | 3.24
5: C3-C4-O5-C6 -178°; C4-O5-C6-O7 -69°; O5-C6-O7-C8 -67°; C6-O7-C8-O9 -76°; O7-C8-O9-C10 135° | 7.87

## O=C[C@H](CBr)C1CCC1

1: O1-C2-C3-C4 -146°; C2-C3-C4-Br5 62°; C2-C3-C6-C7 -67° | 0.00
2: O1-C2-C3-C4 -19°; C2-C3-C4-Br5 -71°; C2-C3-C6-C7 -67° | 0.88
3: O1-C2-C3-C4 115°; C2-C3-C4-Br5 65°; C2-C3-C6-C7 -67° | 1.56
4: O1-C2-C3-C4 5°; C2-C3-C4-Br5 166°; C2-C3-C6-C7 -57° | 1.84
5: O1-C2-C3-C4 31°; C2-C3-C4-Br5 70°; C2-C3-C6-C7 61° | 4.00

## COC(=O)[C@H](CC(F)(F)F)OC(C)=O

1: C1-O2-C3-O4 1°; O2-C3-C5-C6 -77°; C3-C5-C6-C7 168°; C5-C6-C7-F8 -56°; C3-C5-O11-C12 -69° | 0.00
2: C1-O2-C3-O4 5°; O2-C3-C5-C6 160°; C3-C5-C6-C7 172°; C5-C6-C7-F8 -171°; C3-C5-O11-C12 56° | 1.80
3: C1-O2-C3-O4 -4°; O2-C3-C5-C6 107°; C3-C5-C6-C7 164°; C5-C6-C7-F8 -175°; C3-C5-O11-C12 -70° | 2.49
4: C1-O2-C3-O4 -1°; O2-C3-C5-C6 -101°; C3-C5-C6-C7 65°; C5-C6-C7-F8 173°; C3-C5-O11-C12 -61° | 2.87
5: C1-O2-C3-O4 -1°; O2-C3-C5-C6 -60°; C3-C5-C6-C7 -59°; C5-C6-C7-F8 174°; C3-C5-O11-C12 -73° | 3.48

## CC(C)[C@](O)(C#N)Cc1ccc([N+](=O)[O-])cc1

1: C1-C2-C4-O5 -178°; C2-C4-O5-H25 177°; C2-C4-C8-C9 -172°; C4-C8-C9-C10 -88°; C11-C12-N13-O14 178° | 0.00
2: C1-C2-C4-O5 177°; C2-C4-O5-H25 -178°; C2-C4-C8-C9 -175°; C4-C8-C9-C10 90°; C11-C12-N13-O14 -179° | 3.14
3: C1-C2-C4-O5 -64°; C2-C4-O5-H25 -180°; C2-C4-C8-C9 -179°; C4-C8-C9-C10 -89°; C11-C12-N13-O14 179° | 3.48
4: C1-C2-C4-O5 56°; C2-C4-O5-H25 -57°; C2-C4-C8-C9 -52°; C4-C8-C9-C10 -67°; C11-C12-N13-O14 -179° | 5.08
5: C1-C2-C4-O5 175°; C2-C4-O5-H25 -62°; C2-C4-C8-C9 176°; C4-C8-C9-C10 86°; C11-C12-N13-O14 179° | 7.55